Computed conformers (isolated molecules, atoms numbered as in the SMILES, hydrogens last, ±0.004 eV)

CC(C)[C@H](O)Cc1cccs1

{"conformer": "1", "shape": "C1-C2-C4-O5 -180°; C2-C4-O5-H20 -174°; C2-C4-C6-C7 176°; C4-C6-C7-C8 -94°", "energy_above_the_lowest_ev": 0.000}
{"conformer": "2", "shape": "C1-C2-C4-O5 -177°; C2-C4-O5-H20 -60°; C2-C4-C6-C7 58°; C4-C6-C7-C8 -102°", "energy_above_the_lowest_ev": 0.036}
{"conformer": "3", "shape": "C1-C2-C4-O5 65°; C2-C4-O5-H20 178°; C2-C4-C6-C7 -174°; C4-C6-C7-C8 91°", "energy_above_the_lowest_ev": 0.041}
{"conformer": "4", "shape": "C1-C2-C4-O5 -62°; C2-C4-O5-H20 62°; C2-C4-C6-C7 -57°; C4-C6-C7-C8 114°", "energy_above_the_lowest_ev": 0.053}
{"conformer": "5", "shape": "C1-C2-C4-O5 -58°; C2-C4-O5-H20 51°; C2-C4-C6-C7 51°; C4-C6-C7-C8 -120°", "energy_above_the_lowest_ev": 0.063}

CS[C@H]1C[C@@H](CO)CO1

{"conformer": "1", "shape": "C1-S2-C3-C4 -176°; C4-C5-C6-O7 179°; C5-C6-O7-H19 -175°", "energy_above_the_lowest_ev": 0.000}
{"conformer": "2", "shape": "C1-S2-C3-C4 -175°; C4-C5-C6-O7 -70°; C5-C6-O7-H19 66°", "energy_above_the_lowest_ev": 0.033}
{"conformer": "3", "shape": "C1-S2-C3-C4 -170°; C4-C5-C6-O7 81°; C5-C6-O7-H19 -60°", "energy_above_the_lowest_ev": 0.040}
{"conformer": "4", "shape": "C1-S2-C3-C4 -178°; C4-C5-C6-O7 -179°; C5-C6-O7-H19 -170°", "energy_above_the_lowest_ev": 0.060}
{"conformer": "5", "shape": "C1-S2-C3-C4 -64°; C4-C5-C6-O7 53°; C5-C6-O7-H19 35°; hydrogen bond O7-H···O9 2.21 Å", "energy_above_the_lowest_ev": 0.091}

Cc1ccc(/C(=C/[N+](=O)[O-])C2CC2)cc1

{"conformer": "1", "shape": "C4-C5-C6-C7 139°; C6-C7-N8-O9 -157°; C5-C6-C11-C12 -32°", "energy_above_the_lowest_ev": 0.000}
{"conformer": "2", "shape": "C4-C5-C6-C7 -151°; C6-C7-N8-O9 -136°; C5-C6-C11-C12 -76°", "energy_above_the_lowest_ev": 0.066}
{"conformer": "3", "shape": "C4-C5-C6-C7 -46°; C6-C7-N8-O9 31°; C5-C6-C11-C12 -155°", "energy_above_the_lowest_ev": 0.126}

Cc1ccc(/C(=C\[N+](=O)[O-])C2CC2)cc1

{"conformer": "1", "shape": "C4-C5-C6-C7 -57°; C6-C7-N8-O9 -37°; C5-C6-C11-C12 -157°", "energy_above_the_lowest_ev": 0.000}
{"conformer": "2", "shape": "C4-C5-C6-C7 56°; C6-C7-N8-O9 -145°; C5-C6-C11-C12 85°", "energy_above_the_lowest_ev": 0.000}
{"conformer": "3", "shape": "C4-C5-C6-C7 109°; C6-C7-N8-O9 -18°; C5-C6-C11-C12 -92°", "energy_above_the_lowest_ev": 0.006}

NCCC1(CO)CCCCC1

{"conformer": "1", "shape": "H12-N1-C2-C3 -176°; N1-C2-C3-C4 -75°; C2-C3-C4-C5 60°; C3-C4-C5-O6 -75°; C4-C5-O6-H20 74°; hydrogen bond O6-H···N1 1.87 Å", "energy_above_the_lowest_ev": 0.000}
{"conformer": "2", "shape": "H12-N1-C2-C3 -55°; N1-C2-C3-C4 -79°; C2-C3-C4-C5 62°; C3-C4-C5-O6 -76°; C4-C5-O6-H20 -68°; C3 on C4 equatorial; C5 on C4 axial; hydrogen bond N1-H···O6 2.07 Å", "energy_above_the_lowest_ev": 0.025}
{"conformer": "3", "shape": "H12-N1-C2-C3 -60°; N1-C2-C3-C4 -176°; C2-C3-C4-C5 -61°; C3-C4-C5-O6 73°; C4-C5-O6-H20 73°; C3 on C4 equatorial; C5 on C4 axial", "energy_above_the_lowest_ev": 0.032}
{"conformer": "4", "shape": "H12-N1-C2-C3 77°; N1-C2-C3-C4 -70°; C2-C3-C4-C5 -44°; C3-C4-C5-O6 -56°; C4-C5-O6-H20 -174°; C3 on C4 equatorial; C5 on C4 axial", "energy_above_the_lowest_ev": 0.068}
{"conformer": "5", "shape": "H12-N1-C2-C3 175°; N1-C2-C3-C4 -86°; C2-C3-C4-C5 -77°; C3-C4-C5-O6 67°; C4-C5-O6-H20 173°; C3 on C4 equatorial; C5 on C4 axial", "energy_above_the_lowest_ev": 0.110}

C1CCCN(CO[C@H]2C[C@H]3NCCCC[C@H]32)CCC1

{"conformer": "1", "shape": "C4-N5-C6-O7 66°; N5-C6-O7-C8 -173°; C6-O7-C8-C9 79°", "energy_above_the_lowest_ev": 0.000}
{"conformer": "2", "shape": "C4-N5-C6-O7 -63°; N5-C6-O7-C8 -70°; C6-O7-C8-C9 171°", "energy_above_the_lowest_ev": 0.005}
{"conformer": "3", "shape": "C4-N5-C6-O7 63°; N5-C6-O7-C8 178°; C6-O7-C8-C9 166°", "energy_above_the_lowest_ev": 0.010}
{"conformer": "4", "shape": "C4-N5-C6-O7 -67°; N5-C6-O7-C8 175°; C6-O7-C8-C9 175°", "energy_above_the_lowest_ev": 0.027}
{"conformer": "5", "shape": "C4-N5-C6-O7 168°; N5-C6-O7-C8 -73°; C6-O7-C8-C9 171°", "energy_above_the_lowest_ev": 0.044}